Conformers (computed, isolated molecules, atoms numbered as in the SMILES, hydrogens last, ±0.4 kJ/mol)

C=C[C@H](O/C=C/C(=C)C)c1ccco1:

conformer: shape | ΔE (kJ/mol)
- 1: C1-C2-C3-O4 -127°; C2-C3-O4-C5 166°; C3-O4-C5-C6 2°; C5-C6-C7-C8 -179°; C2-C3-C10-C11 79° | 0.00
- 2: C1-C2-C3-O4 -1°; C2-C3-O4-C5 -76°; C3-O4-C5-C6 175°; C5-C6-C7-C8 -180°; C2-C3-C10-C11 15° | 1.99
- 3: C1-C2-C3-O4 -130°; C2-C3-O4-C5 78°; C3-O4-C5-C6 0°; C5-C6-C7-C8 180°; C2-C3-C10-C11 -128° | 2.64
- 4: C1-C2-C3-O4 -122°; C2-C3-O4-C5 175°; C3-O4-C5-C6 -171°; C5-C6-C7-C8 -180°; C2-C3-C10-C11 -127° | 3.56
- 5: C1-C2-C3-O4 -127°; C2-C3-O4-C5 147°; C3-O4-C5-C6 8°; C5-C6-C7-C8 180°; C2-C3-C10-C11 4° | 6.45

C=C[C@H](O/C=C/C(=O)O)C(N)=O:

- 1: C1-C2-C3-O4 -1°; C2-C3-O4-C5 164°; C3-O4-C5-C6 5°; C5-C6-C7-O8 -2°; C6-C7-O9-H19 180° | 0.00
- 2: C1-C2-C3-O4 0°; C2-C3-O4-C5 84°; C3-O4-C5-C6 -7°; C5-C6-C7-O8 179°; C6-C7-O9-H19 179° | 2.00
- 3: C1-C2-C3-O4 -132°; C2-C3-O4-C5 166°; C3-O4-C5-C6 4°; C5-C6-C7-O8 0°; C6-C7-O9-H19 180° | 2.77
- 4: C1-C2-C3-O4 -2°; C2-C3-O4-C5 83°; C3-O4-C5-C6 -174°; C5-C6-C7-O8 -179°; C6-C7-O9-H19 -180° | 3.72
- 5: C1-C2-C3-O4 -4°; C2-C3-O4-C5 157°; C3-O4-C5-C6 174°; C5-C6-C7-O8 179°; C6-C7-O9-H19 180° | 5.87

C=C[C@H](O/C=C/C(=O)O)P(C)C:

- 1: C1-C2-C3-O4 9°; C2-C3-O4-C5 81°; C3-O4-C5-C6 -5°; C5-C6-C7-O8 0°; C6-C7-O9-H19 -180° | 0.00
- 2: C1-C2-C3-O4 9°; C2-C3-O4-C5 77°; C3-O4-C5-C6 -179°; C5-C6-C7-O8 0°; C6-C7-O9-H19 180° | 2.42
- 3: C1-C2-C3-O4 -139°; C2-C3-O4-C5 76°; C3-O4-C5-C6 -1°; C5-C6-C7-O8 -1°; C6-C7-O9-H19 -180° | 4.38
- 4: C1-C2-C3-O4 -141°; C2-C3-O4-C5 76°; C3-O4-C5-C6 -2°; C5-C6-C7-O8 -180°; C6-C7-O9-H19 180° | 5.89
- 5: C1-C2-C3-O4 11°; C2-C3-O4-C5 153°; C3-O4-C5-C6 3°; C5-C6-C7-O8 1°; C6-C7-O9-H19 -180° | 10.20

C=C[C@H](O/C=C\C(=O)O)P(C)C:

- 1: C1-C2-C3-O4 -128°; C2-C3-O4-C5 71°; C3-O4-C5-C6 177°; C5-C6-C7-O8 0°; C6-C7-O9-H19 180° | 0.00
- 2: C1-C2-C3-O4 9°; C2-C3-O4-C5 77°; C3-O4-C5-C6 -171°; C5-C6-C7-O8 -179°; C6-C7-O9-H19 -1° | 0.21
- 3: C1-C2-C3-O4 12°; C2-C3-O4-C5 163°; C3-O4-C5-C6 175°; C5-C6-C7-O8 -1°; C6-C7-O9-H19 180° | 4.04
- 4: C1-C2-C3-O4 -129°; C2-C3-O4-C5 70°; C3-O4-C5-C6 171°; C5-C6-C7-O8 -177°; C6-C7-O9-H19 1° | 5.06

C=C[C@H](O/C=C/C(=O)O)c1ccncc1:

- 1: C1-C2-C3-O4 -124°; C2-C3-O4-C5 166°; C3-O4-C5-C6 2°; C5-C6-C7-O8 0°; C6-C7-O9-H22 180° | 0.00
- 2: C1-C2-C3-O4 5°; C2-C3-O4-C5 82°; C3-O4-C5-C6 -6°; C5-C6-C7-O8 0°; C6-C7-O9-H22 -180° | 4.01
- 3: C1-C2-C3-O4 -119°; C2-C3-O4-C5 69°; C3-O4-C5-C6 179°; C5-C6-C7-O8 0°; C6-C7-O9-H22 -180° | 4.38
- 4: C1-C2-C3-O4 5°; C2-C3-O4-C5 82°; C3-O4-C5-C6 -6°; C5-C6-C7-O8 -179°; C6-C7-O9-H22 -180° | 5.32
- 5: C1-C2-C3-O4 -2°; C2-C3-O4-C5 167°; C3-O4-C5-C6 175°; C5-C6-C7-O8 0°; C6-C7-O9-H22 -180° | 5.75

C=C[C@H](O/C=C\C(=O)O)c1ccncc1:

- 1: C1-C2-C3-O4 -123°; C2-C3-O4-C5 68°; C3-O4-C5-C6 178°; C5-C6-C7-O8 -1°; C6-C7-O9-H22 180° | 0.00
- 2: C1-C2-C3-O4 3°; C2-C3-O4-C5 170°; C3-O4-C5-C6 174°; C5-C6-C7-O8 -2°; C6-C7-O9-H22 180° | 1.90
- 3: C1-C2-C3-O4 -127°; C2-C3-O4-C5 165°; C3-O4-C5-C6 155°; C5-C6-C7-O8 -10°; C6-C7-O9-H22 179° | 3.45